Calculated isomers (isolated molecules, 298.15 K, machine-learned potential, ±0.2 kcal/mol)

C7H12

isomer: relative enthalpy (kcal/mol)
CC/C=C/C1CC1: 0.0
CC/C=C\C1CC1: 1.6

C11H10N2O

CC(=O)/C=N/Cc1ccc(C#N)cc1: 0.0
CC(=O)/C=N\Cc1ccc(C#N)cc1: 5.2